**Conformers (computed, gas phase, atoms numbered as in the SMILES, hydrogens last, ±0.4 kJ/mol)**

**CC#C[C@H](O)[C@H](O)Cc1ccc(C)cc1**

conformer	shape	relative energy (kJ/mol)
1	C3-C4-O5-H20 -53°; C3-C4-C6-O7 176°; C4-C6-O7-H22 -39°; C4-C6-C8-C9 59°; C6-C8-C9-C10 78°; hydrogen bond O7-H···O5 2.15 Å	0.00
2	C3-C4-O5-H20 -75°; C3-C4-C6-O7 64°; C4-C6-O7-H22 -65°; C4-C6-C8-C9 -59°; C6-C8-C9-C10 -75°	0.30
3	C3-C4-O5-H20 -75°; C3-C4-C6-O7 64°; C4-C6-O7-H22 -65°; C4-C6-C8-C9 -60°; C6-C8-C9-C10 103°	0.32
4	C3-C4-O5-H20 -173°; C3-C4-C6-O7 -179°; C4-C6-O7-H22 -169°; C4-C6-C8-C9 176°; C6-C8-C9-C10 -95°; hydrogen bond O5-H···O7 2.23 Å	2.43
5	C3-C4-O5-H20 38°; C3-C4-C6-O7 64°; C4-C6-O7-H22 45°; C4-C6-C8-C9 -60°; C6-C8-C9-C10 -75°; hydrogen bond O7-H···O5 2.21 Å	2.54

**CC#C[C@H](O)[C@@H](O)Cc1ccc(C)cc1**

conformer	shape	relative energy (kJ/mol)
1	C3-C4-O5-H20 -38°; C3-C4-C6-O7 176°; C4-C6-O7-H22 -42°; C4-C6-C8-C9 -51°; C6-C8-C9-C10 104°; hydrogen bond O7-H···O5 2.17 Å	0.00
2	C3-C4-O5-H20 -167°; C3-C4-C6-O7 176°; C4-C6-O7-H22 -180°; C4-C6-C8-C9 -178°; C6-C8-C9-C10 -83°; hydrogen bond O5-H···O7 2.15 Å	0.69
3	C3-C4-O5-H20 -168°; C3-C4-C6-O7 176°; C4-C6-O7-H22 180°; C4-C6-C8-C9 -177°; C6-C8-C9-C10 -80°; hydrogen bond O5-H···O7 2.16 Å	0.85
4	C3-C4-O5-H20 -29°; C3-C4-C6-O7 172°; C4-C6-O7-H22 -42°; C4-C6-C8-C9 72°; C6-C8-C9-C10 65°; hydrogen bond O7-H···O5 2.11 Å	2.64
5	C3-C4-O5-H20 -36°; C3-C4-C6-O7 174°; C4-C6-O7-H22 -45°; C4-C6-C8-C9 171°; C6-C8-C9-C10 75°; hydrogen bond O7-H···O5 2.16 Å	2.95

**NCCC(=O)[C@H](O)C1CC1**

conformer	shape	relative energy (kJ/mol)
1	H11-N1-C2-C3 76°; N1-C2-C3-C4 -64°; C2-C3-C4-O5 -13°; C3-C4-C6-O7 178°; C4-C6-O7-H18 2°; hydrogen bond O7-H···O5 1.97 Å	0.00
2	H11-N1-C2-C3 -61°; N1-C2-C3-C4 66°; C2-C3-C4-O5 0°; C3-C4-C6-O7 -179°; C4-C6-O7-H18 2°; hydrogen bond O7-H···O5 1.98 Å	5.74
3	H11-N1-C2-C3 63°; N1-C2-C3-C4 53°; C2-C3-C4-O5 -132°; C3-C4-C6-O7 178°; C4-C6-O7-H18 2°; hydrogen bond O7-H···O5 1.95 Å	5.77
4	H11-N1-C2-C3 176°; N1-C2-C3-C4 -176°; C2-C3-C4-O5 -10°; C3-C4-C6-O7 179°; C4-C6-O7-H18 2°; hydrogen bond O7-H···O5 1.96 Å	6.59
5	H11-N1-C2-C3 -82°; N1-C2-C3-C4 -76°; C2-C3-C4-O5 -91°; C3-C4-C6-O7 -11°; C4-C6-O7-H18 -48°; hydrogen bond O7-H···N1 1.88 Å	8.10

**CC(C)CC(=O)O[C@H](C)CBr**

conformer	shape	relative energy (kJ/mol)
1	C1-C2-C4-C5 -177°; C2-C4-C5-O6 -110°; C4-C5-O7-C8 -176°; C5-O7-C8-C9 -161°; O7-C8-C10-Br11 59°	0.00
2	C1-C2-C4-C5 -170°; C2-C4-C5-O6 20°; C4-C5-O7-C8 -176°; C5-O7-C8-C9 -161°; O7-C8-C10-Br11 59°	1.49
3	C1-C2-C4-C5 -68°; C2-C4-C5-O6 -23°; C4-C5-O7-C8 175°; C5-O7-C8-C9 -156°; O7-C8-C10-Br11 -175°	1.56
4	C1-C2-C4-C5 59°; C2-C4-C5-O6 -111°; C4-C5-O7-C8 -179°; C5-O7-C8-C9 -156°; O7-C8-C10-Br11 -176°	2.56
5	C1-C2-C4-C5 67°; C2-C4-C5-O6 24°; C4-C5-O7-C8 -177°; C5-O7-C8-C9 -84°; O7-C8-C10-Br11 -172°	3.31

**CC(=O)[C@H]1C[C@H]2NCSC[C@H]2N(C)[C@](C(F)F)([N+](=O)[O-])C1**

conformer	shape	relative energy (kJ/mol)
1	C1-C2-C4-C5 88°; N12-C14-C15-F16 -178°; N12-C14-N18-O19 -86°; C5 on C6 axial; N12 on C11 equatorial	0.00
2	C1-C2-C4-C5 152°; N12-C14-C15-F16 68°; N12-C14-N18-O19 -103°; C5 on C6 axial; N12 on C11 equatorial	11.50
3	C1-C2-C4-C5 -176°; N12-C14-C15-F16 64°; N12-C14-N18-O19 84°	18.28
4	C1-C2-C4-C5 18°; N12-C14-C15-F16 178°; N12-C14-N18-O19 97°	19.26

**CC(=O)[C@H]1C[C@H]2NCSC[C@@H]2N(C)[C@](C(F)F)([N+](=O)[O-])C1**

conformer	shape	relative energy (kJ/mol)
1	C1-C2-C4-C5 82°; N12-C14-C15-F16 64°; N12-C14-N18-O19 -147°; C5 on C6 equatorial; N12 on C11 equatorial; hydrogen bond N7-H···O3 2.27 Å	0.00
2	C1-C2-C4-C5 87°; N12-C14-C15-F16 -55°; N12-C14-N18-O19 -166°; C5 on C6 equatorial; N12 on C11 equatorial	6.93
3	C1-C2-C4-C5 89°; N12-C14-C15-F16 -179°; N12-C14-N18-O19 39°; C5 on C6 equatorial; N12 on C11 equatorial	11.27
4	C1-C2-C4-C5 -177°; N12-C14-C15-F16 -64°; N12-C14-N18-O19 -141°; C5 on C6 equatorial; N12 on C11 equatorial	13.05
5	C1-C2-C4-C5 -40°; N12-C14-C15-F16 -56°; N12-C14-N18-O19 -164°; C5 on C6 equatorial; N12 on C11 equatorial	16.41